**Electron affinities of radicals (calculated, isolated molecules, 298.15 K, ±0.5 kcal/mol)**

| radical | anion | electron affinity (kcal/mol) |
| --- | --- | --- |
| [O]N=CC1CCC(S)O1 | [O-]N=CC1CCC(S)O1 | 42.1 |
| [O]N=CC1CCC(C(F)F)C1 | [O-]N=CC1CCC(C(F)F)C1 | 42.9 |
| ON=CC1CCC([S])O1 | ON=CC1CCC([S-])O1 | 57.8 |